Deprotonation enthalpies (computed, gas phase, 298.15 K, machine-learned potential, ±3 kJ/mol)

SCNc1cccc(-c2ccccc2)c1

ion formed: atom, deprotonation enthalpy (kJ/mol)
[S-]CNc1cccc(-c2ccccc2)c1: S, 1436
SC[N-]c1cccc(-c2ccccc2)c1: N, 1480

CC(C)(C)CC(CC=O)c1ccc(N)cc1

CC(C)(C)CC([CH-]C=O)c1ccc(N)cc1: C, 1500
CC(C)(C)CC(CC=O)c1ccc([NH-])cc1: N, 1513